Bond lengths and angles of C=CCC(=O)/C=C/CC(=O)O, computed (isolated molecules, atoms numbered as in the SMILES, hydrogens last):

{"bond": "C1=C2", "length_angstrom": 1.331}
{"bond": "C2-C3", "length_angstrom": 1.502}
{"bond": "C3-C4", "length_angstrom": 1.520}
{"bond": "C4=O5", "length_angstrom": 1.217}
{"bond": "C4-C6", "length_angstrom": 1.478}
{"bond": "C6=C7", "length_angstrom": 1.336}
{"bond": "C7-C8", "length_angstrom": 1.492}
{"bond": "C8-C9", "length_angstrom": 1.507}
{"bond": "C9=O10", "length_angstrom": 1.202}
{"bond": "C9-O11", "length_angstrom": 1.346}
{"bond": "C1-H12", "length_angstrom": 1.083}
{"bond": "C1-H13", "length_angstrom": 1.080}
{"bond": "C2-H14", "length_angstrom": 1.084}
{"bond": "C3-H15", "length_angstrom": 1.090}
{"bond": "C3-H16", "length_angstrom": 1.089}
{"bond": "C6-H17", "length_angstrom": 1.084}
{"bond": "C7-H18", "length_angstrom": 1.081}
{"bond": "C8-H19", "length_angstrom": 1.088}
{"bond": "C8-H20", "length_angstrom": 1.094}
{"bond": "O11-H21", "length_angstrom": 0.966}

{"angle": "C1-C2-C3", "value_degrees": 124.3}
{"angle": "C2-C3-C4", "value_degrees": 110.6}
{"angle": "C3-C4-O5", "value_degrees": 120.5}
{"angle": "C3-C4-C6", "value_degrees": 119.8}
{"angle": "O5-C4-C6", "value_degrees": 119.7}
{"angle": "C4-C6-C7", "value_degrees": 124.5}
{"angle": "C6-C7-C8", "value_degrees": 123.4}
{"angle": "C7-C8-C9", "value_degrees": 112.0}
{"angle": "C8-C9-O10", "value_degrees": 125.7}
{"angle": "C8-C9-O11", "value_degrees": 111.2}
{"angle": "O10-C9-O11", "value_degrees": 123.1}